## Geometry (calculated, gas phase, Å, at the energy minimum)

### CO[C@@H]1C[C@@H]1[C@H](COC(C)C)S[C@H]1CCC[C@H]2NC[C@@H]12, C16H29NO2S

Rotational constants (GHz): 0.397, 0.194, 0.155

49
CO[C@@H]1C[C@@H]1[C@H](COC(C)C)S[C@H]1CCC[C@H]2NC[C@@H]12
O -1.3712 -3.0460 1.3899
C -1.8607 3.6884 2.1852
H 1.0931 -2.8032 3.6191
H -0.7331 2.3305 3.4516
C -1.6791 4.3862 0.8424
C 0.4239 -2.3748 2.8889
H -1.0020 1.3408 -0.6707
C -1.6281 -3.5733 0.0974
H -0.7480 4.9593 0.8827
H 3.2088 -2.0635 -3.7648
C -0.6726 2.7712 2.4565
C -1.5999 3.3900 -0.3144
O 0.8609 -1.8773 -1.3553
C 0.5976 -2.8834 -3.4626
C 0.4219 2.9569 -0.6596
H 0.9955 3.5269 0.0773
H -1.4752 0.9906 1.6126
H 0.9126 -2.8946 -4.5050
H 0.8779 0.1670 -1.1024
H -2.4825 5.1002 0.6557
C -0.0414 -3.2100 1.7551
H -1.4184 -4.6466 0.0743
H -2.5964 3.1736 -0.7017
C 0.5051 -0.8472 0.7682
H 0.7861 -3.8668 -3.0321
C -0.7146 2.1539 -0.0039
C 1.3595 -1.8304 -2.6882
N -0.6170 3.7485 -1.3676
S 0.8695 0.6572 1.7370
H 2.2747 -0.6755 -0.4184
C 2.8585 -2.0738 -2.7330
C 1.1935 -0.7427 -0.5833
C 0.9466 -2.0901 1.5012
C -0.6226 1.6499 1.4230
H -0.5790 -0.8782 0.6372
H 3.4109 -1.3121 -2.1861
H -0.2931 -1.6639 3.2738
H -2.7842 3.1016 2.1844
H -1.9538 4.4260 2.9830
H -0.4234 4.7412 -1.4271
H 3.0851 -3.0477 -2.2987
H -0.4719 -2.6864 -3.4222
H 1.1125 2.4256 -1.3112
H -1.0195 -3.0750 -0.6575
H 0.3239 -4.2279 1.6606
H 0.2510 3.3569 2.4208
H 1.1386 -0.8389 -3.1043
H 1.9638 -2.3996 1.2948
H -2.6838 -3.4134 -0.1027

### CO[C@@H]1C[C@@H]1C(N)=O, C5H9NO2

Rotational constants (GHz): 3.076, 1.676, 1.366

17
CO[C@@H]1C[C@@H]1C(N)=O
H 0.8410 -1.9665 2.0361
H -0.3193 2.1787 -0.3150
H 0.1171 -0.5141 2.7600
C 0.5152 -0.9496 1.8414
H -1.4068 0.7676 1.3983
N 1.1005 -0.6237 -1.4697
C 0.9434 0.7071 -1.2133
H -2.5053 1.0394 -0.8561
H 0.5974 -1.2896 -0.9076
H -1.5752 -0.4186 -1.4495
O 1.7464 1.5425 -1.5880
H 1.9884 -0.8886 -1.8568
C -0.2965 1.1144 -0.4894
O -0.4939 -1.0197 0.8448
H 1.3605 -0.3494 1.4981
C -1.6223 0.4254 -0.7776
C -0.9906 0.2447 0.5442